Enthalpies of homolysis of CC(=O)CNC(Oc1ccccc1)C(=O)O, computed (isolated molecules, 298.15 K, machine-learned potential, ±0.6 kcal/mol):

bond	radicals formed	enthalpy of homolysis (kcal/mol)
C-H	CC(=O)CNC(Oc1[c]cccc1)C(=O)O + hydrogen atom ([H])	114.4
C-H	CC(=O)CNC(Oc1cc[c]cc1)C(=O)O + hydrogen atom ([H])	113.8
C-H	CC(=O)CNC(Oc1c[c]ccc1)C(=O)O + hydrogen atom ([H])	112.8
C-O	CC(=O)CNC([C]=O)Oc1ccccc1 + hydroxyl radical ([OH])	109.1
O-H	CC(=O)CNC(Oc1ccccc1)C([O])=O + hydrogen atom ([H])	108.8
C-O	CC(=O)CNC([O])C(=O)O + phenyl radical ([c]1ccccc1)	98.9
N-H	CC(=O)C[N]C(Oc1ccccc1)C(=O)O + hydrogen atom ([H])	98.5
C-H	[CH2]C(=O)CNC(Oc1ccccc1)C(=O)O + hydrogen atom ([H])	96.5
C-C	methyl radical ([CH3]) + O=[C]CNC(Oc1ccccc1)C(=O)O	85.4
C-C	CC(=O)CN[CH]Oc1ccccc1 + O=[C]O	82.3
C-H	CC(=O)CN[C](Oc1ccccc1)C(=O)O + hydrogen atom ([H])	80.2
C-H	CC(=O)[CH]NC(Oc1ccccc1)C(=O)O + hydrogen atom ([H])	79.9
C-N	[CH2]C(C)=O + [NH]C(Oc1ccccc1)C(=O)O	78.8
C-C	acetyl radical (C[C]=O) + [CH2]NC(Oc1ccccc1)C(=O)O	77.9
C-N	CC(=O)C[NH] + O=C(O)[CH]Oc1ccccc1	75.5
C-O	CC(=O)CN[CH]C(=O)O + phenoxy radical ([O]c1ccccc1)	47.1